# Calculated conformers (gas phase, atoms numbered as in the SMILES, hydrogens last, machine-learned potential, ±0.4 kJ/mol)

## C=C/C=C/N(C)CC(F)(F)F

conformer: shape, relative energy (kJ/mol)
1: C1-C2-C3-C4 180°; C3-C4-N5-C6 5°; C4-N5-C7-C8 -80°; N5-C7-C8-F9 -61°, 0.0
2: C1-C2-C3-C4 180°; C3-C4-N5-C6 -7°; C4-N5-C7-C8 -119°; N5-C7-C8-F9 -178°, 4.0
3: C1-C2-C3-C4 180°; C3-C4-N5-C6 -162°; C4-N5-C7-C8 -89°; N5-C7-C8-F9 180°, 6.6
4: C1-C2-C3-C4 -31°; C3-C4-N5-C6 3°; C4-N5-C7-C8 -80°; N5-C7-C8-F9 180°, 11.3
5: C1-C2-C3-C4 -180°; C3-C4-N5-C6 146°; C4-N5-C7-C8 -166°; N5-C7-C8-F9 -74°, 11.3

## C=C/C=C\N(C)CC(N)=O

1: C1-C2-C3-C4 -180°; C3-C4-N5-C6 5°; C4-N5-C7-C8 81°; N5-C7-C8-N9 -21°; C7-C8-N9-H21 -10°, 0.0
2: C1-C2-C3-C4 -176°; C3-C4-N5-C6 -179°; C4-N5-C7-C8 -121°; N5-C7-C8-N9 5°; C7-C8-N9-H21 5°, 0.4
3: C1-C2-C3-C4 174°; C3-C4-N5-C6 -70°; C4-N5-C7-C8 -72°; N5-C7-C8-N9 -21°; C7-C8-N9-H21 9°, 2.6